# Enthalpies of homolysis of COCC(=O)N(C)CC#N (computed, isolated molecules, 298.15 K, machine-learned potential, ±0.5 kcal/mol)

{"bond": "C-N", "radicals_formed": "C[N]C(=O)COC + [CH2]C#N", "enthalpy_of_homolysis_kcal_per_mol": 80.3}
{"bond": "C-O", "radicals_formed": "C[O] + [CH2]C(=O)N(C)CC#N", "enthalpy_of_homolysis_kcal_per_mol": 80.7}
{"bond": "C-C", "radicals_formed": "[CH2]OC + CN([C]=O)CC#N", "enthalpy_of_homolysis_kcal_per_mol": 81.8}
{"bond": "C-H", "radicals_formed": "COCC(=O)N(C)[CH]C#N + [H]", "enthalpy_of_homolysis_kcal_per_mol": 84.5}
{"bond": "C-O", "radicals_formed": "[CH3] + CN(CC#N)C(=O)C[O]", "enthalpy_of_homolysis_kcal_per_mol": 84.7}
{"bond": "C-H", "radicals_formed": "CO[CH]C(=O)N(C)CC#N + [H]", "enthalpy_of_homolysis_kcal_per_mol": 90.0}
{"bond": "C-N", "radicals_formed": "COC[C]=O + C[N]CC#N", "enthalpy_of_homolysis_kcal_per_mol": 90.8}
{"bond": "C-N", "radicals_formed": "COCC(=O)[N]CC#N + [CH3]", "enthalpy_of_homolysis_kcal_per_mol": 91.6}
{"bond": "C-H", "radicals_formed": "[CH2]N(CC#N)C(=O)COC + [H]", "enthalpy_of_homolysis_kcal_per_mol": 94.5}
{"bond": "C-H", "radicals_formed": "[CH2]OCC(=O)N(C)CC#N + [H]", "enthalpy_of_homolysis_kcal_per_mol": 97.1}
{"bond": "C-C", "radicals_formed": "[CH2]N(C)C(=O)COC + [C]#N", "enthalpy_of_homolysis_kcal_per_mol": 110.2}